Conformers (calculated, isolated molecules, atoms numbered as in the SMILES, hydrogens last, ±0.004 eV)

**C=Cc1cc(OC(C)=O)[nH]n1**

| conformer | shape | relative energy (eV) |
| --- | --- | --- |
| 1 | C1-C2-C3-C4 0°; C4-C5-O6-C7 180°; C5-O6-C7-C8 -180°; hydrogen bond N10-H···O9 2.08 Å | 0.000 |
| 2 | C1-C2-C3-C4 -180°; C4-C5-O6-C7 180°; C5-O6-C7-C8 -180°; hydrogen bond N10-H···O9 2.08 Å | 0.044 |
| 3 | C1-C2-C3-C4 0°; C4-C5-O6-C7 -1°; C5-O6-C7-C8 -179° | 0.058 |
| 4 | C1-C2-C3-C4 -180°; C4-C5-O6-C7 0°; C5-O6-C7-C8 180° | 0.106 |
| 5 | C1-C2-C3-C4 -1°; C4-C5-O6-C7 83°; C5-O6-C7-C8 0° | 0.237 |

**C=Cc1cc(OC)n[nH]1**

| conformer | shape | relative energy (eV) |
| --- | --- | --- |
| 1 | C1-C2-C3-C4 -180°; C4-C5-O6-C7 -180° | 0.000 |
| 2 | C1-C2-C3-C4 1°; C4-C5-O6-C7 -1° | 0.110 |
| 3 | C1-C2-C3-C4 180°; C4-C5-O6-C7 0° | 0.115 |

**C=Cc1cc([N+](=O)[O-])n[nH]1**

| conformer | shape | relative energy (eV) |
| --- | --- | --- |
| 1 | C1-C2-C3-C4 180°; C4-C5-N6-O7 0° | 0.000 |
| 2 | C1-C2-C3-C4 0°; C4-C5-N6-O7 180° | 0.003 |

**CC(=O)Nc1cc(-c2ccccc2)[nH]n1**

| conformer | shape | relative energy (eV) |
| --- | --- | --- |
| 1 | C1-C2-N4-C5 178°; C2-N4-C5-C6 2°; C6-C7-C8-C9 151° | 0.000 |
| 2 | C1-C2-N4-C5 0°; C2-N4-C5-C6 1°; C6-C7-C8-C9 -148° | 0.146 |
| 3 | C1-C2-N4-C5 0°; C2-N4-C5-C6 179°; C6-C7-C8-C9 -31° | 0.147 |
| 4 | C1-C2-N4-C5 -177°; C2-N4-C5-C6 180°; C6-C7-C8-C9 30° | 0.322 |

**CC(=O)Nc1cc(C(N)=O)[nH]n1**

| conformer | shape | relative energy (eV) |
| --- | --- | --- |
| 1 | C1-C2-N4-C5 179°; C2-N4-C5-C6 1°; C6-C7-C8-N9 0°; C7-C8-N9-H18 -179° | 0.000 |
| 2 | C1-C2-N4-C5 -1°; C2-N4-C5-C6 -178°; C6-C7-C8-N9 0°; C7-C8-N9-H18 -2° | 0.202 |
| 3 | C1-C2-N4-C5 0°; C2-N4-C5-C6 0°; C6-C7-C8-N9 0°; C7-C8-N9-H18 179° | 0.203 |
| 4 | C1-C2-N4-C5 179°; C2-N4-C5-C6 1°; C6-C7-C8-N9 -158°; C7-C8-N9-H18 173° | 0.236 |

**CC(=O)Nc1cc(CO)n[nH]1**

| conformer | shape | relative energy (eV) |
| --- | --- | --- |
| 1 | C1-C2-N4-C5 179°; C2-N4-C5-C6 -179°; C6-C7-C8-O9 -178°; C7-C8-O9-H19 -2°; hydrogen bond O9-H···N10 2.06 Å; hydrogen bond N11-H···O3 2.06 Å | 0.000 |
| 2 | C1-C2-N4-C5 180°; C2-N4-C5-C6 -179°; C6-C7-C8-O9 0°; C7-C8-O9-H19 180°; hydrogen bond N11-H···O3 2.07 Å | 0.075 |
| 3 | C1-C2-N4-C5 -7°; C2-N4-C5-C6 -83°; C6-C7-C8-O9 179°; C7-C8-O9-H19 1°; hydrogen bond O9-H···N10 2.07 Å | 0.226 |
| 4 | C1-C2-N4-C5 -178°; C2-N4-C5-C6 -1°; C6-C7-C8-O9 -179°; C7-C8-O9-H19 0°; hydrogen bond O9-H···N10 2.07 Å | 0.226 |
| 5 | C1-C2-N4-C5 8°; C2-N4-C5-C6 81°; C6-C7-C8-O9 -71°; C7-C8-O9-H19 -61° | 0.228 |